# Isomers of C10H10N2O4 (calculated, gas phase, 298.15 K, ±0.3 kcal/mol)

isomer                                      relative enthalpy (kcal/mol)
NC(=O)/C=C/[C@@H](O)c1ccc([N+](=O)[O-])cc1  1.4
NC(=O)/C=C\[C@@H](O)c1ccc([N+](=O)[O-])cc1  0.0